Conformers of CO[C@@H]1C=CCC[C@H]1CN, computed (gas phase, atoms numbered as in the SMILES, hydrogens last, ±0.004 eV):

{"conformer": "1", "shape": "C1-O2-C3-C4 64°; C7-C8-C9-N10 -169°; C8-C9-N10-H24 -64°; hydrogen bond N10-H···O2 2.23 Å", "energy_above_the_lowest_ev": 0.000}
{"conformer": "2", "shape": "C1-O2-C3-C4 -83°; C7-C8-C9-N10 59°; C8-C9-N10-H24 167°", "energy_above_the_lowest_ev": 0.002}
{"conformer": "3", "shape": "C1-O2-C3-C4 -78°; C7-C8-C9-N10 64°; C8-C9-N10-H24 83°", "energy_above_the_lowest_ev": 0.035}
{"conformer": "4", "shape": "C1-O2-C3-C4 -152°; C7-C8-C9-N10 -168°; C8-C9-N10-H24 71°", "energy_above_the_lowest_ev": 0.036}
{"conformer": "5", "shape": "C1-O2-C3-C4 -79°; C7-C8-C9-N10 59°; C8-C9-N10-H24 64°", "energy_above_the_lowest_ev": 0.038}